A distorted molecule: calculated positions (Å), relaxed positions (Å), forces (eV/Å, ±0.009) and work on the way back, half of force times distance (eV); atoms in the order of the SMILES, hydrogens last

## COC/C=C/C=C/C=C/N(C)C

atom x y z x0 y0 z0 Fx Fy Fz work
C1 1.397 1.962 4.576 1.346 1.954 4.767 -2.862 -12.226 6.930 0.784
O2 2.649 1.261 4.682 2.556 1.234 4.698 -1.150 0.226 -2.165 0.033
C3 3.079 1.024 3.365 3.027 1.106 3.366 -3.591 2.456 -3.432 0.192
C4 2.121 0.021 2.436 2.181 0.195 2.536 2.901 21.553 -8.526 1.536
C5 1.621 0.613 1.252 1.524 0.584 1.433 2.763 0.660 6.263 0.423
C6 0.743 -0.100 0.555 0.702 -0.284 0.619 -0.349 -8.126 2.799 0.844
C7 0.128 0.302 -0.455 0.035 0.131 -0.477 -5.224 -6.146 -5.303 0.827
C8 -0.742 -0.706 -1.331 -0.789 -0.714 -1.305 4.279 -0.399 6.287 -0.017
C9 -1.420 -0.334 -2.300 -1.444 -0.227 -2.380 -3.225 8.730 -6.134 0.751
N10 -2.400 -0.845 -3.101 -2.326 -0.902 -3.197 0.480 7.783 -2.391 -0.089
C11 -2.392 -2.071 -2.906 -2.440 -2.329 -3.003 -4.390 -15.967 -0.476 2.188
C12 -2.288 -0.410 -4.659 -2.343 -0.484 -4.585 -5.238 -1.678 5.229 0.400
H13 1.181 1.902 5.827 1.077 2.025 5.817 -0.166 0.150 -2.888 0.032
H14 1.389 2.865 4.556 1.470 2.964 4.359 0.743 10.812 -1.852 0.748
H15 0.390 1.433 4.206 0.544 1.455 4.220 2.816 0.877 0.023 0.227
H16 4.021 0.687 3.332 4.038 0.710 3.461 3.469 -1.688 0.515 0.043
H17 3.187 2.076 2.777 3.087 2.093 2.891 -0.567 -2.091 1.122 0.075
H18 2.093 -0.705 2.845 2.099 -0.833 2.875 -1.538 -17.016 7.859 1.202
H19 1.645 1.697 1.036 1.608 1.621 1.115 0.763 -0.672 0.378 0.026
H20 0.573 -1.261 0.940 0.623 -1.323 0.925 0.547 2.929 -1.182 -0.068
H21 0.176 1.237 -0.679 0.122 1.175 -0.767 0.142 5.632 -2.117 -0.085
H22 -0.880 -1.741 -1.079 -0.878 -1.756 -1.028 0.660 -0.284 0.884 0.025
H23 -1.428 0.780 -2.650 -1.317 0.817 -2.644 0.863 -1.428 1.176 0.025
H24 -1.562 -2.696 -3.357 -1.500 -2.850 -3.226 0.088 0.596 1.103 0.029
H25 -3.292 -2.816 -3.620 -3.218 -2.713 -3.658 1.691 2.435 1.470 0.160
H26 -2.812 -2.602 -1.868 -2.717 -2.543 -1.974 1.588 1.973 -2.118 0.246
H27 -3.284 -0.917 -4.862 -3.256 -0.836 -5.060 1.321 1.107 -1.017 0.164
H28 -1.498 -0.922 -5.000 -1.485 -0.874 -5.144 2.996 -1.347 -1.768 0.114
H29 -2.313 0.638 -4.581 -2.324 0.603 -4.635 0.189 1.152 -0.669 -0.003

Sum of the work: 10.832 eV. Energy above the relaxed shape: 10.841 eV